## Binding of pairs of molecules, calculated (gas phase, best geometry found, against the relaxed molecules far apart, machine-learned potential, ±0.4 kJ/mol)

pair,interaction energy (kJ/mol),closest contact
CF with Nc1ccccc1,-17,F···H 2.27 Å
Cc1ccccc1 with BrBr,-20,C···Br 3.02 Å